## Computed conformers (gas phase, atoms numbered as in the SMILES, hydrogens last, from a machine-learned potential, ±0.4 kJ/mol)

### FC/C=N\CS

conformer,shape,relative energy (kJ/mol)
1,F1-C2-C3-N4 -156°; C3-N4-C5-S6 -69°; N4-C5-S6-H12 -60°,0.00
2,F1-C2-C3-N4 -176°; C3-N4-C5-S6 -83°; N4-C5-S6-H12 -56°,0.10
3,F1-C2-C3-N4 53°; C3-N4-C5-S6 -106°; N4-C5-S6-H12 74°,7.69
4,F1-C2-C3-N4 -157°; C3-N4-C5-S6 -78°; N4-C5-S6-H12 177°,8.36
5,F1-C2-C3-N4 -177°; C3-N4-C5-S6 89°; N4-C5-S6-H12 -178°,8.39

### FCC/N=C/C(F)(F)F

conformer,shape,relative energy (kJ/mol)
1,F1-C2-C3-N4 -69°; C2-C3-N4-C5 109°; N4-C5-C6-F7 -3°,0.00
2,F1-C2-C3-N4 180°; C2-C3-N4-C5 180°; N4-C5-C6-F7 -121°,9.45

### FCC/N=C/OC(F)(F)F

conformer,shape,relative energy (kJ/mol)
1,F1-C2-C3-N4 -69°; C2-C3-N4-C5 109°; N4-C5-O6-C7 0°; C5-O6-C7-F8 -62°,0.00
2,F1-C2-C3-N4 -69°; C2-C3-N4-C5 109°; N4-C5-O6-C7 -179°; C5-O6-C7-F8 60°,2.71
3,F1-C2-C3-N4 -180°; C2-C3-N4-C5 -179°; N4-C5-O6-C7 0°; C5-O6-C7-F8 -180°,10.26